Reaction enthalpies from bond strengths, calculated (isolated molecules, 298.15 K, bond dissociation enthalpies in kJ/mol, ±2 kJ/mol)

CC(=O)c1cc([Si](C)(C)C)on1 + ClCl → Cl + CC(=O)c1cc([Si](C)(C)CCl)on1
Broken: H-C in CC(=O)c1cc([Si](C)(C)C)on1 425.0, Cl-Cl in ClCl 242.0
Formed: H-Cl in Cl 431.1, C-Cl in CC(=O)c1cc([Si](C)(C)CCl)on1 339.7
ΔH = 667.0 - 770.8 = -103.8 kJ/mol

O=C(Br)CC1CO1 + Br → BrBr + O=CCC1CO1
Broken: Br-C in O=C(Br)CC1CO1 290.1, Br-H in Br 364.7
Formed: Br-Br in BrBr 192.5, C-H in O=CCC1CO1 374.2
ΔH = 654.8 - 566.7 = 88.1 kJ/mol